Calculated bonds broken and formed (isolated molecules, 298.15 K, bond dissociation enthalpies in kcal/mol, ±0.6 kcal/mol):

Nc1ccc2cccc(Cl)c2c1 + CCl → CN + Clc1ccc2cccc(Cl)c2c1: ΔH 7.5 kcal/mol
  broken: N-C in Nc1ccc2cccc(Cl)c2c1 105.0, C-Cl in CCl 83.6
  formed: N-C in CN 84.2, C-Cl in Clc1ccc2cccc(Cl)c2c1 96.9

Nc1cccc2ccc(C3CC3)cc12 + O → Oc1cccc2ccc(C3CC3)cc12 + N: ΔH 3.6 kcal/mol
  broken: C-N in Nc1cccc2ccc(C3CC3)cc12 103.8, O-H in O 118.6
  formed: C-O in Oc1cccc2ccc(C3CC3)cc12 111.6, N-H in N 107.2